**Calculated proton affinities (isolated molecules, 298.15 K, ±0.02 eV)**

CN(C(=O)O)c1cccs1

ion formed: atom; proton affinity (eV)
- CN(C(O)=[OH+])c1cccs1: O; 9.010

CN(C)N(C(=O)O)C(=O)O

- C[NH+](C)N(C(=O)O)C(=O)O: N; 8.960
- CN(C)N(C(=O)O)C(O)=[OH+]: O; 8.760

CN(C)N(CCl)C(=O)O

- C[NH+](C)N(CCl)C(=O)O: N; 9.328
- CN(C)N(CCl)C(O)=[OH+]: O; 9.023